# Calculated conformers of COc1ccc(-c2ccc(CC#N)o2)cc1 (isolated molecules, atoms numbered as in the SMILES, hydrogens last, ±0.004 eV)

conformer,shape,energy above the lowest (eV)
1,C1-O2-C3-C4 180°; C5-C6-C7-C8 -2°; C9-C10-C11-C12 -2°,0.000
2,C1-O2-C3-C4 0°; C5-C6-C7-C8 1°; C9-C10-C11-C12 -2°,0.004
3,C1-O2-C3-C4 0°; C5-C6-C7-C8 -178°; C9-C10-C11-C12 115°,0.023
4,C1-O2-C3-C4 0°; C5-C6-C7-C8 -5°; C9-C10-C11-C12 -115°,0.032